## Calculated bond strengths of C#CCOc1cccc(C(C)C)c1 (isolated molecules, 298.15 K, machine-learned potential, ±2 kJ/mol)

bond	radicals formed	bond dissociation enthalpy (kJ/mol)
C-H	[C]#CCOc1cccc(C(C)C)c1 + [H]	558
C-C	[C]#C + [CH2]Oc1cccc(C(C)C)c1	501
C-H	C#CCOc1cc[c]c(C(C)C)c1 + [H]	474
C-H	C#CCOc1[c]ccc(C(C)C)c1 + [H]	474
C-H	C#CCOc1c[c]cc(C(C)C)c1 + [H]	471
C-H	C#CCOc1[c]c(C(C)C)ccc1 + [H]	468
C-O	C#CC[O] + CC(C)c1c[c]ccc1	427
C-H	C#CCOc1cccc(C([CH2])C)c1 + [H]	425
C-C	C#CCOc1c[c]ccc1 + C[CH]C	422
C-H	C#CCOc1cccc([C](C)C)c1 + [H]	363
C-H	C#C[CH]Oc1cccc(C(C)C)c1 + [H]	361
C-C	C#CCOc1cccc([CH]C)c1 + [CH3]	320
C-O	C#C[CH2] + CC(C)c1cccc([O])c1	219